Calculated geometry and vibrations (isolated molecules, Å, at the energy minimum)

COC(=O)CCCCC=[N+]=[N-], C7H12N2O2

23
COC(=O)CCCCC=[N+]=[N-] C7H12N2O2
C 0.745 1.863 -2.690
N -2.965 -3.457 0.268
H 1.134 -1.340 0.989
H -0.857 -1.168 2.496
H 0.585 2.896 -2.973
C -1.493 -0.390 0.604
C -0.585 -0.341 1.837
H -2.529 -0.261 0.924
H 2.532 0.820 0.853
C 1.186 0.675 -0.729
O 1.208 -0.344 -1.374
C 0.909 -0.424 1.538
H 1.448 -0.482 2.484
H -1.279 0.453 -0.057
H -0.788 0.582 2.386
N -2.212 -2.626 0.050
C -1.384 -1.659 -0.190
H 1.047 1.711 1.125
H 1.617 1.454 -3.194
C 1.446 0.769 0.751
O 0.952 1.880 -1.272
H -0.123 1.257 -2.935
H -0.594 -1.870 -0.892

Frequencies (harmonic, cm-1): 23, 35, 65, 88, 125, 158, 167, 210, 256, 284, 326, 368, 406, 470, 525, 540, 582, 594, 687, 772, 824, 877, 918, 958, 965, 1031, 1085, 1093, 1115, 1174, 1186, 1199, 1213, 1218, 1249, 1272, 1314, 1357, 1388, 1392, 1407, 1435, 1471, 1481, 1487, 1491, 1495, 1497, 1508, 1788, 2116, 3021, 3037, 3048, 3055, 3065, 3071, 3085, 3097, 3108, 3148, 3182, 3242
Zero-point energy: 501 kJ/mol
Entropy at 298.15 K (vibrations below 60 cm^-1 counted as 60): 461.2 J/(mol K)
Rotational constants (GHz): 1.726, 0.604, 0.509

CSCN(C)C(=O)COC(F)(F)F, C6H10F3NO2S

23
CSCN(C)C(=O)COC(F)(F)F C6H10F3NO2S
H 2.011 1.748 -0.753
H 1.534 -3.460 0.373
H -1.564 1.876 -0.103
C 1.371 -0.520 -1.872
O -1.098 0.465 1.354
F -1.097 0.735 3.491
H 0.477 -2.045 0.500
H 0.722 -1.049 -2.561
F -2.948 1.063 2.436
F -1.350 2.483 2.255
H -2.637 0.451 -0.039
O -1.342 -0.770 -1.698
C 1.233 1.258 -0.169
H 0.553 2.018 0.198
C -0.788 0.040 -0.973
H 1.697 0.754 0.677
N 0.541 0.318 -1.034
C 1.057 -2.659 -0.186
H 2.074 0.100 -2.426
S 2.381 -1.699 -0.942
H 0.405 -3.080 -0.946
C -1.620 1.174 2.364
C -1.613 0.798 0.054

Frequencies (harmonic, cm-1): 24, 33, 47, 63, 85, 129, 132, 169, 187, 197, 215, 245, 320, 376, 409, 432, 442, 510, 577, 613, 626, 671, 708, 728, 757, 792, 887, 908, 981, 996, 1022, 1045, 1093, 1151, 1159, 1194, 1232, 1259, 1278, 1299, 1317, 1342, 1365, 1410, 1456, 1464, 1473, 1479, 1492, 1500, 1521, 1540, 1728, 3047, 3051, 3070, 3072, 3117, 3137, 3153, 3157, 3159, 3173
Zero-point energy: 450 kJ/mol
Entropy at 298.15 K (vibrations below 60 cm^-1 counted as 60): 508.8 J/(mol K)
Rotational constants (GHz): 1.234, 0.352, 0.338

C#CC[C@H](CN)CP(C)C, C8H16NP

26
C#CC[C@H](CN)CP(C)C C8H16NP
H 2.499 -0.005 3.084
H 0.763 0.368 3.076
H -0.579 0.858 -4.415
C -1.970 -0.717 -0.350
N -2.472 -2.011 -0.813
C -0.457 -0.744 -0.161
H 2.817 2.600 1.886
H -3.472 -2.063 -0.676
C 1.880 2.417 1.362
H -2.223 0.110 -1.024
H 1.361 -1.170 2.418
C 0.035 0.631 0.288
H -2.320 -2.105 -1.809
C -0.058 -0.407 -2.607
H -2.431 -0.501 0.615
H 1.049 2.693 2.012
P 1.790 0.653 0.859
C -0.345 0.270 -3.563
H -0.048 1.332 -0.548
H 1.862 3.049 0.475
H -0.239 -1.487 0.611
C 1.573 -0.106 2.518
H 1.340 -1.198 -1.271
H -0.602 1.010 1.094
H -0.013 -2.257 -1.631
C 0.262 -1.220 -1.433

Frequencies (harmonic, cm-1): 31, 46, 72, 120, 136, 163, 191, 206, 222, 249, 252, 282, 296, 334, 361, 379, 498, 601, 641, 648, 683, 729, 748, 798, 809, 832, 862, 890, 907, 921, 939, 965, 1025, 1058, 1091, 1148, 1167, 1177, 1234, 1270, 1315, 1323, 1332, 1344, 1367, 1387, 1430, 1458, 1467, 1470, 1477, 1482, 1487, 1507, 1666, 2168, 2993, 3002, 3020, 3023, 3036, 3054, 3062, 3077, 3095, 3109, 3110, 3124, 3127, 3462, 3506, 3589
Zero-point energy: 592 kJ/mol
Entropy at 298.15 K (vibrations below 60 cm^-1 counted as 60): 477.7 J/(mol K)
Rotational constants (GHz): 1.624, 0.637, 0.529